Computed conformers (gas phase, atoms numbered as in the SMILES, hydrogens last, from a machine-learned potential, ±0.004 eV):

CSC/C=C/C(=O)CC(F)(F)F:

conformer: shape, ΔE (eV)
1: C1-S2-C3-C4 -64°; S2-C3-C4-C5 115°; C4-C5-C6-O7 -175°; C5-C6-C8-C9 86°; C6-C8-C9-F10 56°, 0.000
2: C1-S2-C3-C4 -69°; S2-C3-C4-C5 111°; C4-C5-C6-O7 180°; C5-C6-C8-C9 -87°; C6-C8-C9-F10 -56°, 0.009
3: C1-S2-C3-C4 67°; S2-C3-C4-C5 -109°; C4-C5-C6-O7 5°; C5-C6-C8-C9 74°; C6-C8-C9-F10 58°, 0.010
4: C1-S2-C3-C4 -66°; S2-C3-C4-C5 113°; C4-C5-C6-O7 3°; C5-C6-C8-C9 72°; C6-C8-C9-F10 -65°, 0.025
5: C1-S2-C3-C4 72°; S2-C3-C4-C5 8°; C4-C5-C6-O7 -5°; C5-C6-C8-C9 -71°; C6-C8-C9-F10 65°, 0.046

CSC/C=C\C(=O)CC(F)(F)F:

1: C1-S2-C3-C4 -70°; S2-C3-C4-C5 104°; C4-C5-C6-O7 8°; C5-C6-C8-C9 77°; C6-C8-C9-F10 -64°, 0.000
2: C1-S2-C3-C4 -70°; S2-C3-C4-C5 104°; C4-C5-C6-O7 4°; C5-C6-C8-C9 74°; C6-C8-C9-F10 -67°, 0.001
3: C1-S2-C3-C4 69°; S2-C3-C4-C5 -107°; C4-C5-C6-O7 11°; C5-C6-C8-C9 72°; C6-C8-C9-F10 -66°, 0.015

CSC/C=C/C(=O)CC(N)=O:

1: C1-S2-C3-C4 68°; S2-C3-C4-C5 -110°; C4-C5-C6-O7 -179°; C5-C6-C8-C9 175°; C6-C8-C9-N10 11°; hydrogen bond N10-H···O7 1.92 Å, 0.000
2: C1-S2-C3-C4 63°; S2-C3-C4-C5 107°; C4-C5-C6-O7 170°; C5-C6-C8-C9 78°; C6-C8-C9-N10 66°, 0.002
3: C1-S2-C3-C4 67°; S2-C3-C4-C5 -110°; C4-C5-C6-O7 0°; C5-C6-C8-C9 150°; C6-C8-C9-N10 37°; hydrogen bond N10-H···O7 1.98 Å, 0.009
4: C1-S2-C3-C4 -67°; S2-C3-C4-C5 110°; C4-C5-C6-O7 -1°; C5-C6-C8-C9 -167°; C6-C8-C9-N10 -24°; hydrogen bond N10-H···O7 1.95 Å, 0.011
5: C1-S2-C3-C4 -67°; S2-C3-C4-C5 112°; C4-C5-C6-O7 4°; C5-C6-C8-C9 133°; C6-C8-C9-N10 47°; hydrogen bond N10-H···O7 2.03 Å, 0.016

CSC/C=C/C(=O)CC1CC1:

1: C1-S2-C3-C4 -67°; S2-C3-C4-C5 111°; C4-C5-C6-O7 -177°; C5-C6-C8-C9 75°; C6-C8-C9-C10 75°, 0.000
2: C1-S2-C3-C4 -66°; S2-C3-C4-C5 110°; C4-C5-C6-O7 -172°; C5-C6-C8-C9 91°; C6-C8-C9-C10 -86°, 0.004
3: C1-S2-C3-C4 -68°; S2-C3-C4-C5 112°; C4-C5-C6-O7 178°; C5-C6-C8-C9 -78°; C6-C8-C9-C10 -75°, 0.015
4: C1-S2-C3-C4 66°; S2-C3-C4-C5 -112°; C4-C5-C6-O7 -1°; C5-C6-C8-C9 -175°; C6-C8-C9-C10 157°, 0.035
5: C1-S2-C3-C4 -66°; S2-C3-C4-C5 113°; C4-C5-C6-O7 4°; C5-C6-C8-C9 -173°; C6-C8-C9-C10 90°, 0.037

CSC/C=C\C(=O)CC1CC1:

1: C1-S2-C3-C4 68°; S2-C3-C4-C5 -107°; C4-C5-C6-O7 11°; C5-C6-C8-C9 -177°; C6-C8-C9-C10 88°, 0.000
2: C1-S2-C3-C4 -68°; S2-C3-C4-C5 106°; C4-C5-C6-O7 -9°; C5-C6-C8-C9 -175°; C6-C8-C9-C10 89°, 0.000
3: C1-S2-C3-C4 -70°; S2-C3-C4-C5 103°; C4-C5-C6-O7 13°; C5-C6-C8-C9 85°; C6-C8-C9-C10 -155°, 0.008
4: C1-S2-C3-C4 69°; S2-C3-C4-C5 -107°; C4-C5-C6-O7 10°; C5-C6-C8-C9 66°; C6-C8-C9-C10 -93°, 0.020
5: C1-S2-C3-C4 -70°; S2-C3-C4-C5 107°; C4-C5-C6-O7 -11°; C5-C6-C8-C9 91°; C6-C8-C9-C10 -28°, 0.046

CSC/C=C\C(=O)CCN:

1: C1-S2-C3-C4 -69°; S2-C3-C4-C5 108°; C4-C5-C6-O7 -12°; C5-C6-C8-C9 176°; C6-C8-C9-N10 -66°, 0.000
2: C1-S2-C3-C4 -68°; S2-C3-C4-C5 108°; C4-C5-C6-O7 -11°; C5-C6-C8-C9 180°; C6-C8-C9-N10 176°, 0.035
3: C1-S2-C3-C4 -71°; S2-C3-C4-C5 103°; C4-C5-C6-O7 6°; C5-C6-C8-C9 124°; C6-C8-C9-N10 -65°, 0.038
4: C1-S2-C3-C4 174°; S2-C3-C4-C5 129°; C4-C5-C6-O7 17°; C5-C6-C8-C9 -177°; C6-C8-C9-N10 67°, 0.074
5: C1-S2-C3-C4 -69°; S2-C3-C4-C5 108°; C4-C5-C6-O7 -15°; C5-C6-C8-C9 128°; C6-C8-C9-N10 70°; hydrogen bond N10-H···O7 2.27 Å, 0.079